Calculated positions (Å), relaxed molecules. Atoms in the order of the SMILES, hydrogens last

N=C/C=C/O

atom	x (Å)	y (Å)	z (Å)
N1	-1.894	-0.633	-1.148
C2	-1.028	-0.604	-0.207
C3	0.127	0.268	-0.279
C4	1.032	0.289	0.708
O5	2.145	1.050	0.762
H6	-2.631	-1.298	-0.926
H7	-1.108	-1.222	0.691
H8	0.227	0.894	-1.157
H9	0.936	-0.336	1.586
H10	2.196	1.591	-0.031

C=CC[C@H]1C(=O)NC(=O)[C@@H]1C(C)C

atom	x (Å)	y (Å)	z (Å)
C1	-1.208	2.729	1.582
C2	-0.405	2.490	0.547
C3	0.906	1.779	0.643
C4	0.904	0.455	-0.137
C5	2.304	-0.133	-0.087
O6	3.311	0.333	-0.557
N7	2.237	-1.300	0.652
C8	0.957	-1.651	1.047
O9	0.681	-2.626	1.700
C10	-0.003	-0.623	0.471
C11	-0.973	-1.318	-0.500
C12	-0.249	-1.978	-1.668
C13	-2.038	-0.348	-0.993
H14	-2.151	3.242	1.456
H15	-0.937	2.423	2.585
H16	-0.708	2.809	-0.445
H17	1.708	2.402	0.240
H18	1.142	1.580	1.691
H19	0.665	0.662	-1.181
H20	3.048	-1.856	0.870
H21	-0.588	-0.213	1.298
H22	-1.459	-2.103	0.083
H23	-0.961	-2.504	-2.301
H24	0.262	-1.242	-2.292
H25	0.489	-2.706	-1.327
H26	-1.598	0.455	-1.586
H27	-2.576	0.107	-0.162
H28	-2.757	-0.866	-1.626

C=C/C=N\OC(=O)CS(C)(=O)=O

atom	x (Å)	y (Å)	z (Å)
C1	2.161	3.138	-0.577
C2	1.743	1.948	-0.131
C3	1.841	1.627	1.284
N4	1.550	0.533	1.882
O5	1.198	-0.460	0.902
C6	0.009	-1.031	1.148
O7	-0.765	-0.719	2.010
C8	-0.254	-2.095	0.112
S9	-1.255	-1.433	-1.215
C10	-2.819	-1.141	-0.459
O11	-1.400	-2.473	-2.187
O12	-0.686	-0.170	-1.588
H13	2.083	3.402	-1.621
H14	2.587	3.871	0.094
H15	1.305	1.217	-0.796
H16	2.190	2.394	1.967
H17	0.657	-2.428	-0.380
H18	-0.784	-2.934	0.552
H19	-3.244	-2.093	-0.156
H20	-3.430	-0.679	-1.230
H21	-2.688	-0.477	0.390